Computed reaction thermochemistry (gas phase, 298.15 K, ±0.02 eV)

reaction: reaction enthalpy (eV); ΔG (eV)
C#CCCCCCCl + C ⇌ C#C + CCCCCCCl: 0.319; 0.307
C#CCCCCCCl ⇌ C#CCCCC=C + Cl: 0.628; 0.172
C#CCCCCCCl + [H][H] ⇌ C=CCCCCCCl: -1.719; -1.341
C#CCCCCCCl + C ⇌ C#CCCC + CCCCl: 0.115; 0.026
C#CCCCCCCl + ClCl ⇌ C#CCCCCC(Cl)Cl + Cl: -1.186; -1.151
C#CCCCCCCl + ClCl ⇌ C#CC(Cl)CCCCCl + Cl: -1.161; -1.129
C#CCCCCCCl + O ⇌ C#CCCCCCO + Cl: 0.287; 0.299